**Reaction enthalpies from bond strengths, computed (gas phase, 298.15 K, bond dissociation enthalpies in kJ/mol, machine-learned potential, ±2 kJ/mol)**

CC(C)(C)C(C)(O)C#N + water (O) → methanol (CO) + CC(C)(C)C(O)C#N: ΔH 72.9 kJ/mol
  broken: C-C in CC(C)(C)C(C)(O)C#N 321.8, O-H in water (O) 496.4
  formed: C-O in methanol (CO) 384.1, C-H in CC(C)(C)C(O)C#N 361.2

COC(=O)c1cc(OCNC(C)=O)cnc1C=NO + water (O) → CC(=O)NCOO + COC(=O)c1cccnc1C=NO: ΔH 261.9 kJ/mol
  broken: O-C in COC(=O)c1cc(OCNC(C)=O)cnc1C=NO 434.7, O-H in water (O) 496.4
  formed: O-O in CC(=O)NCOO 190.4, C-H in COC(=O)c1cccnc1C=NO 478.8

CC=C=CCc1ccco1 + bromine (BrBr) → BrCc1ccco1 + CC=C=CBr: ΔH -11.4 kJ/mol
  broken: C-C in CC=C=CCc1ccco1 264.4, Br-Br in bromine (BrBr) 192.5
  formed: C-Br in BrCc1ccco1 227.9, C-Br in CC=C=CBr 240.4

OC(O)C=Cc1cccs1 + water (O) → 2-hydroxythiophene (Oc1cccs1) + C=CC(O)O: ΔH 83.5 kJ/mol
  broken: C-C in OC(O)C=Cc1cccs1 516.7, O-H in water (O) 496.4
  formed: C-O in 2-hydroxythiophene (Oc1cccs1) 462.6, C-H in C=CC(O)O 467.0

CC(Br)P(C)C + hydrogen bromide (Br) → bromine (BrBr) + CCP(C)C: ΔH 55.6 kJ/mol
  broken: Br-C in CC(Br)P(C)C 282.5, Br-H in hydrogen bromide (Br) 364.7
  formed: Br-Br in bromine (BrBr) 192.5, C-H in CCP(C)C 399.1

CC(C)(C)CC(C=O)Oc1ccccc1 + hydrogen fluoride (F) → CC(C)(C)CC(F)Oc1ccccc1 + formaldehyde (C=O): ΔH 40.6 kJ/mol
  broken: C-C in CC(C)(C)CC(C=O)Oc1ccccc1 325.2, F-H in hydrogen fluoride (F) 570.3
  formed: C-F in CC(C)(C)CC(F)Oc1ccccc1 486.4, C-H in formaldehyde (C=O) 368.5

CC(C)(C)c1ccccc1Cl + ammonia (N) → methylamine (CN) + CC(C)c1ccccc1Cl: ΔH 38.1 kJ/mol
  broken: C-C in CC(C)(C)c1ccccc1Cl 321.0, N-H in ammonia (N) 448.6
  formed: C-N in methylamine (CN) 352.4, C-H in CC(C)c1ccccc1Cl 379.1